## Conformers (computed, isolated molecules, atoms numbered as in the SMILES, hydrogens last, ±0.1 kcal/mol)

### C[C@@H](NO)O[C@@]1(C(N)=O)CCCC[C@@H]2CCCC[C@@H]21

conformer  shape                                                                                                                               relative energy (kcal/mol)
1          C1-C2-N3-O4 -79°; C2-N3-O4-H25 126°; C1-C2-O5-C6 118°; C2-O5-C6-C7 -178°; O5-C6-C7-N8 11°; C13 on C14 axial; C6 on C19 equatorial   0.00
2          C1-C2-N3-O4 49°; C2-N3-O4-H25 114°; C1-C2-O5-C6 129°; C2-O5-C6-C7 180°; O5-C6-C7-N8 9°; C13 on C14 axial; C6 on C19 equatorial      0.49
3          C1-C2-N3-O4 -58°; C2-N3-O4-H25 -126°; C1-C2-O5-C6 158°; C2-O5-C6-C7 -155°; O5-C6-C7-N8 -9°; C13 on C14 equatorial; C6 on C19 axial  1.99
4          C1-C2-N3-O4 -74°; C2-N3-O4-H25 125°; C1-C2-O5-C6 103°; C2-O5-C6-C7 -176°; O5-C6-C7-N8 -11°; C13 on C14 equatorial; C6 on C19 axial  3.69
5          C1-C2-N3-O4 -70°; C2-N3-O4-H25 124°; C1-C2-O5-C6 102°; C2-O5-C6-C7 64°; O5-C6-C7-N8 32°; C13 on C14 axial; C6 on C19 equatorial     4.26

### C[C@@H](NO)O[C@@]1(C(N)=O)CCCC[C@H]2CCCC[C@@H]21

conformer  shape                                                                                                                                     relative energy (kcal/mol)
1          C1-C2-N3-O4 -159°; C2-N3-O4-H25 -113°; C1-C2-O5-C6 111°; C2-O5-C6-C7 -171°; O5-C6-C7-N8 16°; C13 on C14 equatorial; C6 on C19 equatorial  0.00
2          C1-C2-N3-O4 -59°; C2-N3-O4-H25 -126°; C1-C2-O5-C6 159°; C2-O5-C6-C7 -159°; O5-C6-C7-N8 -6°; C13 on C14 equatorial; C6 on C19 equatorial   1.27
3          C1-C2-N3-O4 -57°; C2-N3-O4-H25 -126°; C1-C2-O5-C6 146°; C2-O5-C6-C7 -75°; O5-C6-C7-N8 -12°; C13 on C14 equatorial; C6 on C19 equatorial   1.50
4          C1-C2-N3-O4 -55°; C2-N3-O4-H25 -124°; C1-C2-O5-C6 116°; C2-O5-C6-C7 52°; O5-C6-C7-N8 24°; C13 on C14 equatorial; C6 on C19 equatorial     3.12

### C[C@@H](NO)O[C@]1(C(N)=O)CCCC[C@@H]2CCCC[C@@H]21

conformer  shape                                                                                                                                                           relative energy (kcal/mol)
1          C1-C2-N3-O4 179°; C2-N3-O4-H25 124°; C1-C2-O5-C6 95°; C2-O5-C6-C7 56°; O5-C6-C7-N8 47°; C13 on C14 axial; C6 on C19 equatorial; hydrogen bond N8-H···O4 2.10 Å  0.00
2          C1-C2-N3-O4 -56°; C2-N3-O4-H25 -123°; C1-C2-O5-C6 113°; C2-O5-C6-C7 56°; O5-C6-C7-N8 40°; C13 on C14 axial; C6 on C19 equatorial                                1.94
3          C1-C2-N3-O4 44°; C2-N3-O4-H25 111°; C1-C2-O5-C6 114°; C2-O5-C6-C7 55°; O5-C6-C7-N8 41°; C13 on C14 axial; C6 on C19 equatorial                                  3.22
4          C1-C2-N3-O4 -59°; C2-N3-O4-H25 -125°; C1-C2-O5-C6 142°; C2-O5-C6-C7 -57°; O5-C6-C7-N8 -54°; C13 on C14 axial; C6 on C19 equatorial                              3.57

### CC(=O)N[C@@H](C)Cc1ccccc1

conformer  shape                                                                   relative energy (kcal/mol)
1          C1-C2-N4-C5 176°; C2-N4-C5-C6 162°; N4-C5-C7-C8 -57°; C5-C7-C8-C9 -90°  0.00
2          C1-C2-N4-C5 178°; C2-N4-C5-C6 160°; N4-C5-C7-C8 166°; C5-C7-C8-C9 105°  0.14
3          C1-C2-N4-C5 171°; C2-N4-C5-C6 79°; N4-C5-C7-C8 56°; C5-C7-C8-C9 63°     0.76
4          C1-C2-N4-C5 173°; C2-N4-C5-C6 112°; N4-C5-C7-C8 53°; C5-C7-C8-C9 -120°  1.23
5          C1-C2-N4-C5 -176°; C2-N4-C5-C6 83°; N4-C5-C7-C8 174°; C5-C7-C8-C9 -71°  1.30

### FC/C=C/CC(F)F

conformer  shape                                                 relative energy (kcal/mol)
1          F1-C2-C3-C4 123°; C3-C4-C5-C6 121°; C4-C5-C6-F7 62°   0.00
2          F1-C2-C3-C4 -1°; C3-C4-C5-C6 120°; C4-C5-C6-F7 -61°   0.87
3          F1-C2-C3-C4 122°; C3-C4-C5-C6 119°; C4-C5-C6-F7 175°  0.91
4          F1-C2-C3-C4 1°; C3-C4-C5-C6 10°; C4-C5-C6-F7 -68°     1.14
5          F1-C2-C3-C4 0°; C3-C4-C5-C6 0°; C4-C5-C6-F7 -60°      2.00